Calculated conformers (gas phase, atoms numbered as in the SMILES, hydrogens last, machine-learned potential, ±0.1 kcal/mol):

COC(=O)[C@H](N)C(=O)O

conformer	shape	ΔE (kcal/mol)
1	C1-O2-C3-O4 5°; O2-C3-C5-N6 -153°; C3-C5-N6-H14 -25°; C3-C5-C7-O8 -43°; C5-C7-O9-H16 -4°; hydrogen bond O9-H···N6 1.89 Å	0.00
2	C1-O2-C3-O4 2°; O2-C3-C5-N6 -139°; C3-C5-N6-H14 -42°; C3-C5-C7-O8 132°; C5-C7-O9-H16 -178°	1.27
3	C1-O2-C3-O4 0°; O2-C3-C5-N6 171°; C3-C5-N6-H14 -81°; C3-C5-C7-O8 84°; C5-C7-O9-H16 178°	1.43
4	C1-O2-C3-O4 -4°; O2-C3-C5-N6 52°; C3-C5-N6-H14 83°; C3-C5-C7-O8 -35°; C5-C7-O9-H16 -5°; hydrogen bond O9-H···N6 1.94 Å	1.76
5	C1-O2-C3-O4 -2°; O2-C3-C5-N6 -30°; C3-C5-N6-H14 -164°; C3-C5-C7-O8 154°; C5-C7-O9-H16 12°; hydrogen bond O9-H···O4 1.74 Å	2.01

16
COC(=O)[C@H](N)C(=O)O conformer 1, 0.00 kcal/mol
C -1.9018 -0.4396 1.9656
O -0.8693 0.2925 1.2870
C -0.5896 -0.1503 0.0694
O -1.1867 -1.0253 -0.5067
C 0.5963 0.5700 -0.5459
N 0.5464 0.5786 -1.9994
C 1.8915 -0.1213 -0.0659
O 2.0638 -0.4721 1.0661
O 2.7969 -0.2591 -1.0310
H -2.8335 -0.3742 1.4112
H -1.6092 -1.4810 2.0636
H -1.9947 0.0277 2.9378
H 0.6396 1.5860 -0.1568
H -0.0059 -0.2148 -2.3084
H 0.0970 1.4139 -2.3442
H 2.3590 0.0690 -1.8424

16
COC(=O)[C@H](N)C(=O)O conformer 2, 1.27 kcal/mol
C -2.1167 -0.9090 1.4169
O -1.2144 -0.8756 0.3020
C -0.0383 -0.3122 0.5664
O 0.2971 0.1048 1.6446
C 0.8528 -0.2418 -0.6614
N 2.2011 -0.5826 -0.2787
C 0.7338 1.1450 -1.2916
O 1.6701 1.8169 -1.6254
O -0.5470 1.5122 -1.4683
H -2.3358 0.1026 1.7471
H -1.6764 -1.4681 2.2375
H -3.0110 -1.3982 1.0511
H 0.4658 -0.9462 -1.3993
H 2.4029 -0.1317 0.6059
H 2.8464 -0.1966 -0.9561
H -0.5303 2.3805 -1.8908

16
COC(=O)[C@H](N)C(=O)O conformer 3, 1.43 kcal/mol
C -1.0388 -1.4968 -1.8733
O -0.1034 -0.8631 -0.9884
C -0.6312 -0.4232 0.1558
O -1.7878 -0.5348 0.4623
C 0.4292 0.2077 1.0632
N -0.1298 0.8732 2.2150
C 1.2425 1.2100 0.2670
O 0.8952 2.3454 0.0807
O 2.3847 0.6932 -0.2028
H -1.4749 -2.3687 -1.3939
H -0.4636 -1.7829 -2.7454
H -1.8285 -0.8008 -2.1414
H 1.0953 -0.6015 1.3664
H -0.4539 1.7889 1.9264
H -0.9472 0.3616 2.5231
H 2.8123 1.3917 -0.7149

16
COC(=O)[C@H](N)C(=O)O conformer 4, 1.76 kcal/mol
C -0.0446 1.1790 -2.2948
O -0.3074 0.5924 -1.0124
C 0.6618 -0.2174 -0.5630
O 1.6511 -0.5052 -1.1779
C 0.3115 -0.7302 0.8213
N -1.0071 -1.3426 0.9357
C 0.4461 0.4227 1.8265
O 1.2796 1.2760 1.7224
O -0.4236 0.3574 2.8349
H 0.8772 1.7519 -2.2549
H -0.8912 1.8230 -2.4993
H 0.0446 0.4035 -3.0506
H 1.0714 -1.4619 1.0901
H -0.9907 -2.3049 0.6314
H -1.6732 -0.8449 0.3583
H -1.0057 -0.3990 2.6325

COC(CP(C)C)OC

conformer	shape	ΔE (kcal/mol)
1	C1-O2-C3-C4 -171°; O2-C3-C4-P5 66°; C3-C4-P5-C6 169°; O2-C3-O8-C9 63°	0.00
2	C1-O2-C3-C4 172°; O2-C3-C4-P5 -170°; C3-C4-P5-C6 -84°; O2-C3-O8-C9 -57°	0.55
3	C1-O2-C3-C4 -170°; O2-C3-C4-P5 75°; C3-C4-P5-C6 179°; O2-C3-O8-C9 62°	1.44
4	C1-O2-C3-C4 170°; O2-C3-C4-P5 -84°; C3-C4-P5-C6 39°; O2-C3-O8-C9 -63°	1.56
5	C1-O2-C3-C4 176°; O2-C3-C4-P5 180°; C3-C4-P5-C6 -91°; O2-C3-O8-C9 118°	1.66

O=C(O)C[C@H]1C=CCOO1

conformer	shape	ΔE (kcal/mol)
1	O1-C2-O3-H11 0°; O1-C2-C4-C5 5°; C2-C4-C5-C6 66°	0.00
2	O1-C2-O3-H11 0°; O1-C2-C4-C5 1°; C2-C4-C5-C6 70°	0.57
3	O1-C2-O3-H11 -1°; O1-C2-C4-C5 133°; C2-C4-C5-C6 178°	1.24
4	O1-C2-O3-H11 -3°; O1-C2-C4-C5 71°; C2-C4-C5-C6 -58°	2.33
5	O1-C2-O3-H11 -1°; O1-C2-C4-C5 75°; C2-C4-C5-C6 -56°	2.35

18
O=C(O)C[C@H]1C=CCOO1 conformer 1, 0.00 kcal/mol
O 2.5579 0.5121 1.0410
C 1.8057 -0.3085 1.5012
O 2.2287 -1.3265 2.2741
C 0.3173 -0.3312 1.3188
C -0.1643 0.7465 0.3569
C 0.2922 0.5511 -1.0591
C -0.5836 0.2026 -1.9983
C -2.0021 -0.0937 -1.6257
O -2.1170 -0.3302 -0.2340
O -1.5808 0.8611 0.4099
H 3.1855 -1.2267 2.3566
H 0.0127 -1.3174 0.9725
H -0.1430 -0.1800 2.2963
H 0.1705 1.7239 0.7101
H 1.3355 0.7271 -1.2765
H -0.2954 0.1108 -3.0367
H -2.3392 -1.0283 -2.0762
H -2.6806 0.7074 -1.9308

18
O=C(O)C[C@H]1C=CCOO1 conformer 2, 0.57 kcal/mol
O -0.9361 -0.7937 -2.5153
C -1.6125 -0.0444 -1.8604
O -2.6489 0.6423 -2.3785
C -1.4391 0.2520 -0.3991
C -0.2704 -0.5033 0.2099
C 1.0611 0.0011 -0.2638
C 2.0150 0.2871 0.6183
C 1.8053 -0.0052 2.0707
O 0.7171 -0.8945 2.2511
O -0.4179 -0.2638 1.6055
H -2.6978 0.3978 -3.3114
H -2.3626 -0.0200 0.1136
H -1.3116 1.3275 -0.2724
H -0.3762 -1.5722 0.0072
H 1.2040 0.1266 -1.3276
H 2.9640 0.7045 0.3102
H 2.6551 -0.5480 2.4867
H 1.6516 0.9063 2.6550

18
O=C(O)C[C@H]1C=CCOO1 conformer 3, 1.24 kcal/mol
O -0.4520 -2.7532 1.8782
C -0.6420 -2.2737 0.7941
O -0.5782 -2.9994 -0.3446
C -1.0049 -0.8395 0.5239
C -0.1683 -0.2182 -0.5892
C -0.5653 1.1963 -0.8880
C 0.2432 2.2013 -0.5626
C 1.5064 1.9260 0.1914
O 1.4658 0.6446 0.7914
O 1.2218 -0.2919 -0.2955
H -0.3408 -3.8962 -0.0781
H -0.8771 -0.2788 1.4449
H -2.0585 -0.8061 0.2383
H -0.2484 -0.8266 -1.4920
H -1.5092 1.3635 -1.3892
H 0.0063 3.2257 -0.8152
H 1.6118 2.6051 1.0386
H 2.3895 2.0211 -0.4463

18
O=C(O)C[C@H]1C=CCOO1 conformer 4, 2.33 kcal/mol
O -1.3372 -1.4564 1.0863
C -0.8181 -1.6807 0.0241
O -0.0728 -2.7767 -0.2090
C -0.9495 -0.8143 -1.2004
C -0.2073 0.5212 -1.0856
C -0.6260 1.3770 0.0720
C 0.2249 1.6267 1.0613
C 1.5558 0.9449 1.0859
O 1.5666 -0.1690 0.2099
O 1.2029 0.3533 -1.0987
H -0.0309 -3.2555 0.6285
H -0.5819 -1.3443 -2.0751
H -2.0110 -0.6022 -1.3281
H -0.3804 1.0699 -2.0153
H -1.6247 1.7909 0.0598
H -0.0322 2.2854 1.8791
H 1.7473 0.5029 2.0646
H 2.3744 1.6269 0.8406

C=C(C)CC(=O)OC(=O)CC(=C)C

conformer	shape	ΔE (kcal/mol)
1	C1-C2-C4-C5 -103°; C2-C4-C5-O6 -88°; C4-C5-O7-C8 -169°; C5-O7-C8-O9 -134°; O7-C8-C10-C11 40°	0.00
2	C1-C2-C4-C5 -114°; C2-C4-C5-O6 5°; C4-C5-O7-C8 -178°; C5-O7-C8-O9 -107°; O7-C8-C10-C11 -174°	1.39
3	C1-C2-C4-C5 -107°; C2-C4-C5-O6 -84°; C4-C5-O7-C8 -174°; C5-O7-C8-O9 -108°; O7-C8-C10-C11 -176°	1.42
4	C1-C2-C4-C5 -115°; C2-C4-C5-O6 -101°; C4-C5-O7-C8 -176°; C5-O7-C8-O9 -109°; O7-C8-C10-C11 -176°	1.52
5	C1-C2-C4-C5 115°; C2-C4-C5-O6 -10°; C4-C5-O7-C8 -78°; C5-O7-C8-O9 0°; O7-C8-C10-C11 -173°	1.53

CC(=O)CCSSCOC(F)(F)F

conformer	shape	ΔE (kcal/mol)
1	C1-C2-C4-C5 168°; C2-C4-C5-S6 -65°; C4-C5-S6-S7 -85°; C5-S6-S7-C8 99°; S6-S7-C8-O9 -82°	0.00
2	C1-C2-C4-C5 -163°; C2-C4-C5-S6 70°; C4-C5-S6-S7 68°; C5-S6-S7-C8 86°; S6-S7-C8-O9 -75°	0.28
3	C1-C2-C4-C5 -177°; C2-C4-C5-S6 -177°; C4-C5-S6-S7 -59°; C5-S6-S7-C8 -83°; S6-S7-C8-O9 74°	0.44
4	C1-C2-C4-C5 158°; C2-C4-C5-S6 -74°; C4-C5-S6-S7 137°; C5-S6-S7-C8 -87°; S6-S7-C8-O9 -72°	1.44
5	C1-C2-C4-C5 -46°; C2-C4-C5-S6 -57°; C4-C5-S6-S7 -60°; C5-S6-S7-C8 -87°; S6-S7-C8-O9 72°	2.10

N#C/C=C/C=N/Cc1ccccc1

conformer	shape	ΔE (kcal/mol)
1	C3-C4-C5-N6 180°; C5-N6-C7-C8 -120°; N6-C7-C8-C9 -56°	0.00
2	C3-C4-C5-N6 -180°; C5-N6-C7-C8 123°; N6-C7-C8-C9 -146°	0.09
3	C3-C4-C5-N6 -3°; C5-N6-C7-C8 -120°; N6-C7-C8-C9 -60°	1.75
4	C3-C4-C5-N6 -2°; C5-N6-C7-C8 -120°; N6-C7-C8-C9 128°	1.77